# Geometry (computed, gas phase, Å, at the energy minimum)

## CC(=O)Nc1ccnc([C@H](O)[C@@H]2Cc3snnc32)c1, C12H12N4O2S

31
C12H12N4O2S
C -0.771 0.619 0.099
H -0.289 -0.541 3.694
H 0.346 -1.027 -1.993
O -1.297 -3.040 0.119
C -0.423 -0.190 2.680
H 0.807 5.269 -0.310
C -0.501 3.591 -0.407
C -0.335 1.156 2.391
C -0.266 5.078 -0.320
O -0.712 3.019 -1.454
H -0.447 -3.967 -2.020
C 0.229 -1.924 -1.384
N -0.425 2.948 0.810
H -0.919 0.901 -0.929
C -1.026 -1.819 -0.516
H -1.079 -2.897 1.053
S 2.991 -4.322 -0.842
N 2.443 -2.118 0.253
H -0.130 1.868 3.180
C 0.361 -3.265 -2.207
C 1.496 -2.374 -0.683
H -1.870 -1.568 -1.164
H 0.528 -3.133 -3.273
C 1.618 -3.532 -1.388
C -0.514 1.580 1.070
H -0.237 3.528 1.608
C -0.829 -0.713 0.501
N 3.318 -3.060 0.298
H -0.694 5.547 -1.199
N -0.669 -1.125 1.755
H -0.701 5.512 0.579

Rotational constants (GHz): 0.649, 0.179, 0.174

## N=CC(F)(F)F, C2H2F3N

8
C2H2F3N
C -0.543 0.199 0.561
F -0.137 -1.621 -0.857
H -1.622 0.081 0.588
H 1.074 0.763 1.344
N 0.071 0.729 1.529
C 0.108 -0.318 -0.703
F -0.379 0.314 -1.773
F 1.429 -0.147 -0.689

Rotational constants (GHz): 5.499, 3.004, 2.939

## O=C(/C=C\CS)CS, C5H8OS2

16
C5H8OS2
S 0.097 -2.199 -2.338
S 1.857 2.419 1.255
H 2.137 2.571 -0.044
C 0.088 2.087 1.022
H -1.635 -1.013 -1.184
C -0.087 0.857 0.159
H -1.620 -2.750 -0.829
H -0.309 1.926 2.023
C 0.175 -0.444 0.807
H -0.406 2.933 0.555
H 0.724 -0.414 1.739
C -0.226 -1.628 0.321
H 0.555 -0.945 -2.423
C -1.006 -1.858 -0.929
H 0.046 -2.516 0.880
O -0.393 0.974 -1.014

Rotational constants (GHz): 3.240, 0.598, 0.581

## COC=C=CCc1ccccc1, C11H12O

24
C11H12O
H -1.191 -1.988 -1.536
C -1.706 -1.224 2.789
C -0.668 -1.467 -0.733
H 1.759 -0.656 0.171
C 0.239 -0.416 -1.321
H 0.243 1.031 4.026
C -0.245 0.552 3.184
H 0.359 1.855 -3.845
H 2.506 2.398 -2.738
C 1.451 -0.103 -0.707
H -1.077 0.061 -2.946
H 0.502 0.166 2.487
H -0.085 -2.201 -0.179
H 3.205 1.130 -0.729
H -2.284 -2.015 3.244
C -1.695 -1.018 1.493
C 0.668 1.310 -2.964
O -1.022 -0.503 3.722
H -2.399 -0.165 -0.262
C 1.873 1.616 -2.342
C 2.265 0.904 -1.213
C -1.679 -0.837 0.196
H -0.877 1.268 2.658
C -0.142 0.300 -2.455

Rotational constants (GHz): 1.848, 0.473, 0.408

## COC(=O)c1cccc(C(=O)CC(C)=O)c1, C12H12O4

28
C12H12O4
H -0.633 3.496 0.300
C -1.745 -0.175 0.724
H 4.424 0.088 0.281
C 1.700 0.774 -1.782
H -2.669 2.958 1.627
H -1.775 -4.085 1.526
C -0.223 1.457 -0.184
C -2.094 2.169 1.165
C 0.994 1.838 -0.955
H 4.562 0.791 -1.347
O -3.145 -1.892 1.606
H -2.800 -3.998 0.085
C -2.484 0.843 1.319
H 0.996 0.088 -2.243
O 2.398 -1.169 -0.586
C -0.616 0.128 -0.036
H 2.270 1.305 -2.542
C -0.963 2.475 0.423
H 3.685 1.673 -0.113
C -2.195 -1.579 0.932
H -0.046 -0.677 -0.475
O 1.437 2.968 -0.912
O -1.422 -2.460 0.285
H -1.069 -4.406 -0.083
H -3.357 0.577 1.899
C -1.799 -3.828 0.470
C 3.913 0.672 -0.478
C 2.655 -0.031 -0.906

Rotational constants (GHz): 0.741, 0.365, 0.258